One bond to hydrogen stretched or pressed, calculated positions (Å) and forces (eV/Å, ±0.009). Atoms in the order of the SMILES, hydrogens last

molecule           bond     relaxed length (Å)  length (Å)  force on H, away from its neighbour (eV/Å)  energy above the relaxed shape (eV)
CC#C[C@@H](CC)N=O  C5–H14   1.090               1.309       -3.927                                      0.530
NCCc1ccc(N)cc1     C10–H22  1.083               0.954       6.535                                       0.371

CC#C[C@@H](CC)N=O

{"atoms": ["C", "C", "C", "C", "C", "C", "N", "O", "H", "H", "H", "H", "H", "H", "H", "H", "H"],
 "positions": [[1.598, -2.772, 0.468], [0.796, -1.555, 0.55], [0.142, -0.544, 0.618], [-0.685, 0.652, 0.707], [-1.06, 1.223, -0.661], [0.161, 1.694, -1.435], [-1.982, 0.26, 1.373], [-2.24, 0.947, 2.328], [0.954, -3.649, 0.456], [2.196, -2.775, -0.441], [2.268, -2.852, 1.32], [-0.213, 1.416, 1.329], [-1.748, 2.055, -0.498], [-1.704, 0.301, -1.331], [0.691, 2.473, -0.889], [0.852, 0.87, -1.605], [-0.132, 2.099, -2.402]],
 "forces": [[-0.017, 0.013, -0.021], [0.029, -0.014, 0.0], [-0.011, 0.023, 0.018], [-0.097, -0.191, -0.209], [-1.557, -2.344, -1.721], [-0.135, -0.158, -0.117], [-0.016, -0.008, 0.068], [0.0, -0.006, -0.031], [-0.002, -0.004, -0.003], [-0.005, -0.002, 0.004], [0.009, 0.005, 0.019], [-0.002, 0.047, -0.008], [-0.106, -0.137, -0.108], [1.895, 2.767, 2.044], [-0.009, 0.016, 0.049], [0.018, -0.004, 0.001], [0.004, -0.002, 0.014]]}

NCCc1ccc(N)cc1

{"atoms": ["N", "C", "C", "C", "C", "C", "C", "N", "C", "C", "H", "H", "H", "H", "H", "H", "H", "H", "H", "H", "H", "H"],
 "positions": [[2.278, 1.708, -0.516], [2.035, 1.539, 0.913], [1.693, 0.083, 1.217], [0.415, -0.346, 0.552], [0.418, -1.058, -0.646], [-0.765, -1.406, -1.287], [-1.997, -1.045, -0.742], [-3.193, -1.446, -1.348], [-2.013, -0.335, 0.46], [-0.824, 0.006, 1.09], [1.434, 1.49, -1.033], [2.506, 2.671, -0.724], [2.948, 1.813, 1.445], [1.228, 2.176, 1.297], [1.607, -0.04, 2.298], [2.517, -0.544, 0.874], [1.364, -1.344, -1.088], [-0.734, -1.968, -2.211], [-3.976, -0.848, -1.139], [-3.116, -1.603, -2.34], [-2.96, -0.061, 0.906], [-0.857, 0.489, 1.912]],
 "forces": [[0.014, 0.031, -0.011], [0.028, -0.023, 0.021], [0.005, 0.02, 0.015], [-0.065, -0.075, -0.119], [0.031, 0.001, -0.01], [0.003, 0.015, 0.026], [-0.028, -0.004, -0.004], [-0.012, 0.002, -0.005], [0.085, -0.053, -0.073], [0.203, -3.194, -5.448], [-0.006, -0.004, 0.001], [-0.004, -0.019, 0.0], [-0.02, -0.007, -0.013], [-0.006, 0.016, 0.004], [0.007, 0.005, 0.001], [-0.001, -0.006, 0.002], [0.001, -0.006, -0.008], [0.0, -0.004, -0.013], [0.01, -0.009, -0.004], [0.0, 0.0, 0.001], [-0.008, 0.006, 0.004], [-0.234, 3.308, 5.631]]}